Computed reaction thermochemistry (isolated molecules, 298.15 K, ±0.6 kcal/mol)

reaction,type,ΔH (kcal/mol),ΔG (kcal/mol)
COC1CCCCNN1 + ClCl -> COC1CC(Cl)CCNN1 + Cl,chlorination of a saturated carbon,-31.0,-30.6
COC1CCCCNN1 + ClCl -> COC1CCCC(Cl)NN1 + Cl,chlorination of a saturated carbon,-36.3,-35.7